Enthalpies of isomers, calculated (gas phase, 298.15 K, from a machine-learned potential, ±0.3 kcal/mol):

C18H28N2O2:

isomer	ΔH relative to the lowest isomer listed (kcal/mol)
CCOCO[C@H]1CC[C@@H](NC[C@H]2CCNC2)c2ccccc21	2.5
CCOCO[C@H]1CC[C@H](NC[C@@H]2CCNC2)c2ccccc21	2.4
CCOCO[C@H]1CC[C@H](NC[C@H]2CCNC2)c2ccccc21	2.0
CCOCO[C@H]1CC[C@@H](NC[C@@H]2CCNC2)c2ccccc21	0.0

C14H23N3O7:

isomer	ΔH relative to the lowest isomer listed (kcal/mol)
CCO[C@H](C)C(=O)N1[C@H](C=O)[C@@H]([N+](=O)[O-])C[C@@H](C)[C@H]1NOC(C)=O	2.9
CCO[C@H](C)C(=O)N1[C@H](C=O)[C@H]([N+](=O)[O-])C[C@H](C)[C@H]1NOC(C)=O	2.9
CCO[C@H](C)C(=O)N1[C@H](C=O)[C@@H]([N+](=O)[O-])C[C@H](C)[C@H]1NOC(C)=O	0.9
CCO[C@H](C)C(=O)N1[C@H](C=O)[C@H]([N+](=O)[O-])C[C@@H](C)[C@H]1NOC(C)=O	0.0